Conformers (computed, isolated molecules, atoms numbered as in the SMILES, hydrogens last, from a machine-learned potential, ±0.4 kJ/mol)

**C[S@](=O)C(=O)C(=O)CC#N**

conformer: shape | energy above the lowest (kJ/mol)
1: C1-S2-C4-O5 -55°; S2-C4-C6-O7 107°; C4-C6-C8-C9 -23° | 0.00
2: C1-S2-C4-O5 -65°; S2-C4-C6-O7 -116°; C4-C6-C8-C9 20° | 3.96
3: C1-S2-C4-O5 116°; S2-C4-C6-O7 -15°; C4-C6-C8-C9 -71° | 4.83
4: C1-S2-C4-O5 -93°; S2-C4-C6-O7 -88°; C4-C6-C8-C9 172° | 7.30

**C[S@](=O)C(=O)C(=O)CCl**

1: C1-S2-C4-O5 -62°; S2-C4-C6-O7 -118°; C4-C6-C8-Cl9 28° | 0.00
2: C1-S2-C4-O5 118°; S2-C4-C6-O7 -20°; C4-C6-C8-Cl9 -71° | 2.12
3: C1-S2-C4-O5 -46°; S2-C4-C6-O7 57°; C4-C6-C8-Cl9 48° | 4.58
4: C1-S2-C4-O5 -23°; S2-C4-C6-O7 59°; C4-C6-C8-Cl9 -171° | 8.33

**C[S@](=O)C(=O)C(=O)[Si](C)(C)C**

1: C1-S2-C4-O5 113°; S2-C4-C6-O7 2°; C4-C6-Si8-C9 -180° | 0.00
2: C1-S2-C4-O5 -88°; S2-C4-C6-O7 -97°; C4-C6-Si8-C9 -2° | 1.84
3: C1-S2-C4-O5 -33°; S2-C4-C6-O7 83°; C4-C6-Si8-C9 125° | 3.02
4: C1-S2-C4-O5 -33°; S2-C4-C6-O7 75°; C4-C6-Si8-C9 138° | 3.35

**C[S@](=O)C(=O)C(=O)c1ccc(C#N)cc1**

1: C1-S2-C4-O5 -84°; S2-C4-C6-O7 -79°; C4-C6-C8-C9 -178° | 0.00
2: C1-S2-C4-O5 -30°; S2-C4-C6-O7 54°; C4-C6-C8-C9 3° | 0.61
3: C1-S2-C4-O5 -36°; S2-C4-C6-O7 59°; C4-C6-C8-C9 3° | 0.64
4: C1-S2-C4-O5 119°; S2-C4-C6-O7 -20°; C4-C6-C8-C9 173° | 0.82

**C[S@](=O)C(=O)C(N)=O**

1: C1-S2-C4-O5 114°; S2-C4-C6-N7 -176°; C4-C6-N7-H12 2° | 0.00
2: C1-S2-C4-O5 -68°; S2-C4-C6-N7 -5°; C4-C6-N7-H12 2°; hydrogen bond N7-H···O3 1.83 Å | 3.15
3: C1-S2-C4-O5 -3°; S2-C4-C6-N7 -159°; C4-C6-N7-H12 -176° | 13.07
4: C1-S2-C4-O5 -100°; S2-C4-C6-N7 135°; C4-C6-N7-H12 10° | 17.35

**CSC(=O)C(=O)C(=O)O**

1: C1-S2-C3-O4 -1°; S2-C3-C5-O6 6°; C3-C5-C7-O8 80°; C5-C7-O9-H13 -179° | 0.00
2: C1-S2-C3-O4 3°; S2-C3-C5-O6 -58°; C3-C5-C7-O8 -12°; C5-C7-O9-H13 1°; hydrogen bond O9-H···O6 2.09 Å | 2.40